## Conformers, calculated (isolated molecules, atoms numbered as in the SMILES, hydrogens last, ±0.004 eV)

### CP(C)CNC(=O)C[C@@H]1CO1

conformer  shape                                                                                                                      relative energy (eV)
1          C1-P2-C4-N5 53°; P2-C4-N5-C6 98°; C4-N5-C6-O7 3°; N5-C6-C8-C9 -38°; C6-C8-C9-C10 140°; hydrogen bond N5-H···O11 2.08 Å     0.000
2          C1-P2-C4-N5 52°; P2-C4-N5-C6 100°; C4-N5-C6-O7 4°; N5-C6-C8-C9 -34°; C6-C8-C9-C10 140°; hydrogen bond N5-H···O11 2.07 Å    0.001
3          C1-P2-C4-N5 -173°; P2-C4-N5-C6 103°; C4-N5-C6-O7 2°; N5-C6-C8-C9 -44°; C6-C8-C9-C10 141°; hydrogen bond N5-H···O11 2.12 Å  0.031
4          C1-P2-C4-N5 170°; P2-C4-N5-C6 -112°; C4-N5-C6-O7 -8°; N5-C6-C8-C9 -70°; C6-C8-C9-C10 142°                                  0.051

### CS(=O)(=O)CC(=O)NCC#N

conformer  shape                                                                                                     relative energy (eV)
1          C1-S2-C5-C6 -54°; S2-C5-C6-O7 122°; C5-C6-N8-C9 167°; C6-N8-C9-C10 -75°; hydrogen bond N8-H···O4 2.06 Å   0.000
2          C1-S2-C5-C6 58°; S2-C5-C6-O7 -130°; C5-C6-N8-C9 177°; C6-N8-C9-C10 -110°; hydrogen bond N8-H···O3 2.07 Å  0.071
3          C1-S2-C5-C6 179°; S2-C5-C6-O7 138°; C5-C6-N8-C9 -179°; C6-N8-C9-C10 92°; hydrogen bond N8-H···O3 2.04 Å   0.105

### CS(=O)(=O)CC(=O)NCC(F)(F)F

conformer  shape                                                                                                                         relative energy (eV)
1          C1-S2-C5-C6 -56°; S2-C5-C6-O7 130°; C5-C6-N8-C9 176°; C6-N8-C9-C10 -99°; N8-C9-C10-F11 58°; hydrogen bond N8-H···O4 2.05 Å    0.000
2          C1-S2-C5-C6 -57°; S2-C5-C6-O7 127°; C5-C6-N8-C9 -179°; C6-N8-C9-C10 109°; N8-C9-C10-F11 -60°; hydrogen bond N8-H···O4 2.08 Å  0.042
3          C1-S2-C5-C6 -179°; S2-C5-C6-O7 136°; C5-C6-N8-C9 180°; C6-N8-C9-C10 108°; N8-C9-C10-F11 180°; hydrogen bond N8-H···O4 2.06 Å  0.087

### CS(=O)(=O)CC(=O)NCC1CC1

conformer  shape                                                                                                                         relative energy (eV)
1          C1-S2-C5-C6 52°; S2-C5-C6-O7 -121°; C5-C6-N8-C9 -172°; C6-N8-C9-C10 90°; N8-C9-C10-C11 -150°; hydrogen bond N8-H···O3 2.13 Å  0.000
2          C1-S2-C5-C6 -56°; S2-C5-C6-O7 132°; C5-C6-N8-C9 -178°; C6-N8-C9-C10 94°; N8-C9-C10-C11 -150°; hydrogen bond N8-H···O4 2.08 Å  0.037
3          C1-S2-C5-C6 -54°; S2-C5-C6-O7 118°; C5-C6-N8-C9 175°; C6-N8-C9-C10 164°; N8-C9-C10-C11 147°; hydrogen bond N8-H···O3 2.19 Å   0.042
4          C1-S2-C5-C6 -55°; S2-C5-C6-O7 121°; C5-C6-N8-C9 178°; C6-N8-C9-C10 164°; N8-C9-C10-C11 -81°; hydrogen bond N8-H···O3 2.18 Å   0.066
5          C1-S2-C5-C6 64°; S2-C5-C6-O7 -90°; C5-C6-N8-C9 -177°; C6-N8-C9-C10 98°; N8-C9-C10-C11 -40°                                    0.078

### CS(=O)(=O)CC(=O)NCC=O

conformer  shape                                                                                                                       relative energy (eV)
1          C1-S2-C5-C6 -58°; S2-C5-C6-O7 130°; C5-C6-N8-C9 172°; C6-N8-C9-C10 -73°; N8-C9-C10-O11 -4°; hydrogen bond N8-H···O3 2.03 Å  0.000
2          C1-S2-C5-C6 -68°; S2-C5-C6-O7 80°; C5-C6-N8-C9 172°; C6-N8-C9-C10 -171°; N8-C9-C10-O11 0°                                   0.089
3          C1-S2-C5-C6 68°; S2-C5-C6-O7 -77°; C5-C6-N8-C9 -174°; C6-N8-C9-C10 178°; N8-C9-C10-O11 -2°                                  0.090
4          C1-S2-C5-C6 -179°; S2-C5-C6-O7 135°; C5-C6-N8-C9 179°; C6-N8-C9-C10 178°; N8-C9-C10-O11 0°; hydrogen bond N8-H···O3 2.13 Å  0.159
5          C1-S2-C5-C6 68°; S2-C5-C6-O7 -86°; C5-C6-N8-C9 -169°; C6-N8-C9-C10 78°; N8-C9-C10-O11 164°                                  0.168

### CS(=O)(=O)CC(=O)NCO

conformer  shape                                                                                                                                                        relative energy (eV)
1          C1-S2-C5-C6 -54°; S2-C5-C6-O7 126°; C5-C6-N8-C9 173°; C6-N8-C9-O10 -61°; N8-C9-O10-H19 71°; hydrogen bond N8-H···O4 2.09 Å; hydrogen bond O10-H···O7 2.28 Å  0.000
2          C1-S2-C5-C6 -63°; S2-C5-C6-O7 84°; C5-C6-N8-C9 20°; C6-N8-C9-O10 89°; N8-C9-O10-H19 -70°; hydrogen bond O10-H···O3 1.93 Å                                    0.054
3          C1-S2-C5-C6 -64°; S2-C5-C6-O7 91°; C5-C6-N8-C9 176°; C6-N8-C9-O10 69°; N8-C9-O10-H19 -69°                                                                    0.084
4          C1-S2-C5-C6 -179°; S2-C5-C6-O7 -143°; C5-C6-N8-C9 178°; C6-N8-C9-O10 -67°; N8-C9-O10-H19 68°; hydrogen bond N8-H···O4 2.09 Å                                 0.097
5          C1-S2-C5-C6 -180°; S2-C5-C6-O7 -133°; C5-C6-N8-C9 -178°; C6-N8-C9-O10 65°; N8-C9-O10-H19 -68°; hydrogen bond N8-H···O4 2.08 Å                                0.109